**Effects of one substituent, computed (gas phase, 298.15 K, ±0.4 kcal/mol)**

Bond dissociation enthalpy

substituent	molecule	product	bond dissociation enthalpy (kcal/mol)
acetyl	CC(=O)CC(C)N	CC(=O)CC(C)[NH] + [H]	101.6
formyl	CC(N)CC=O	CC([NH])CC=O + [H]	101.7
bromo	CC(N)CBr	CC([NH])CBr + [H]	101.6
vinyl	C=CCC(C)N	C=CCC(C)[NH] + [H]	100.9
dimethylamino	CC(N)CN(C)C	CC([NH])CN(C)C + [H]	100.7
mercapto	CC(N)CS	CC([NH])CS + [H]	101.0
hydroxy	CC(N)CO	CC([NH])CO + [H]	100.9
ethynyl	C#CCC(C)N	C#CCC(C)[NH] + [H]	101.1
benzyl	CC(N)CCc1ccccc1	CC([NH])CCc1ccccc1 + [H]	100.1
fluoro	CC(N)CF	CC([NH])CF + [H]	101.4
acetamido	CC(=O)NCC(C)N	CC(=O)NCC(C)[NH] + [H]	100.6
ethyl	CCCC(C)N	CCCC(C)[NH] + [H]	100.8

Deprotonation enthalpy

substituent	molecule	product	deprotonation enthalpy (kcal/mol)
methoxy	COC(C)CO	COC(C)C[O-]	374.9
2-oxopropyl	CC(=O)CC(C)CO	CC(=O)CC(C)C[O-]	367.2
4-fluorophenyl	CC(CO)c1ccc(F)cc1	CC(C[O-])c1ccc(F)cc1	367.8
cyano	CC(C#N)CO	CC(C#N)C[O-]	361.2
nitro	CC(CO)[N+](=O)[O-]	CC(C[O-])[N+](=O)[O-]	359.8
dimethylamino	CC(CO)N(C)C	CC(C[O-])N(C)C	376.1
propynyl	CC#CC(C)CO	CC#CC(C)C[O-]	372.9
silyl	CC([SiH3])CO	CC([SiH3])C[O-]	370.9
acetoxy	CC(=O)OC(C)CO	CC(=O)OC(C)C[O-]	368.7
amino	CC(N)CO	CC(N)C[O-]	373.0
hydroxy	CC(O)CO	CC(O)C[O-]	364.5
bromo	CC(Br)CO	CC(Br)C[O-]	365.2